**Computed reaction enthalpies from bond strengths (isolated molecules, 298.15 K, bond dissociation enthalpies in kJ/mol, machine-learned potential, ±2 kJ/mol)**

CC(C)(CN)CC=O + hydrogen ([H][H]) -> CC(C)CN + acetaldehyde (CC=O): ΔH -33 kJ/mol
  broken: C-C in CC(C)(CN)CC=O 337, H-H in hydrogen ([H][H]) 435
  formed: C-H in CC(C)CN 406, C-H in acetaldehyde (CC=O) 399

CC(C)(CN)CCN + hydrogen bromide (Br) -> NCCBr + CC(C)CN: ΔH 20 kJ/mol
  broken: C-C in CC(C)(CN)CCN 363, Br-H in hydrogen bromide (Br) 365
  formed: C-Br in NCCBr 302, C-H in CC(C)CN 406